Geometry (computed, isolated molecules, Å, at the energy minimum):

25
C8H15NO
H 1.7289 -2.0180 0.7091
H 1.2213 1.7106 -1.8371
H 1.1838 -0.7848 -1.2502
C 0.0998 -0.7182 -1.3259
H -0.3490 -1.5308 -0.7562
C -1.9242 0.6651 -0.8449
H -0.2257 1.5241 -2.8357
O -1.1766 -1.7210 1.9055
C -0.0414 -1.3426 1.7089
H 0.7553 -3.3066 1.4933
C 1.1183 -2.2862 1.5670
H 1.8793 1.3700 1.4801
C 0.2488 0.1336 1.7005
H -2.3000 1.6416 -0.5343
H -0.2063 2.7085 -1.5269
H -2.3108 -0.0849 -0.1548
H -0.1810 -0.8631 -2.3697
C -0.3964 0.6467 -0.8618
H 1.7531 -2.1846 2.4495
C 0.1307 1.7135 -1.8226
C 0.0861 1.0259 0.5254
H -0.2149 2.0351 0.7936
H -2.3161 0.4562 -1.8411
H 0.0119 0.5876 2.6572
N 1.4252 0.6222 0.9711

Structure: CC(=O)[C@H]1N[C@H]1C(C)(C)C

25
C8H15NO
H 0.8393 -1.1559 3.0456
O -2.1082 -0.2966 2.4572
C -0.2945 1.5971 -2.0881
H 2.0753 0.6185 0.2351
H -0.6215 2.5008 -1.5711
C -0.6596 -0.9707 0.7295
H -0.1699 -2.5924 3.0206
C 0.3796 0.6269 -1.1177
H 1.4285 -0.3453 -2.7243
H -0.5366 -1.2888 4.1754
H 0.3977 1.8906 -2.8779
C -0.1829 -1.5128 3.1744
H 2.3281 1.5615 -1.2364
H -2.5070 -0.3790 0.2177
C -1.0835 -0.8749 2.1549
H 0.0380 -1.7558 0.4733
H 1.4006 -1.2905 -1.2413
C 0.8091 -0.6263 -1.8723
N -1.6687 -0.6573 -0.2880
C -0.6239 0.3181 -0.0250
H -0.0580 -1.1740 -2.2375
H -0.9210 1.1821 0.5640
C 1.5945 1.2921 -0.4760
H -1.1658 1.1308 -2.5476
H 1.3101 2.2016 0.0554

Structure: CC(=O)[C@H]1N[C@@H]1C(C)(C)C

18
C6H9NO2
C -2.3320 1.4704 -0.8246
C -0.2436 0.0297 -0.5515
H -0.8997 -0.7950 -0.3064
H 2.2021 -2.3094 0.6432
N 1.0799 -0.3249 -1.0353
H 0.4645 -2.4546 0.6668
C 0.9739 0.2666 0.2930
H 1.2579 1.3024 0.4288
C 1.3172 -2.0955 1.2414
O 1.3666 -0.1104 2.5691
H -2.5068 1.4231 0.2505
H -2.6584 2.4277 -1.2167
C 1.2320 -0.6141 1.4751
H 1.3738 -2.6053 2.1973
C -0.8737 1.2670 -1.1105
H 1.3605 0.4071 -1.6850
O -0.2061 2.0496 -1.7527
H -2.9081 0.6657 -1.2826

Structure: CC(=O)[C@H]1N[C@@H]1C(C)=O

23
C8H13NO
H 2.8214 1.1070 1.3918
H -0.8821 -2.0818 0.8452
C 1.8525 1.5739 1.5591
C -0.7487 -0.9974 -2.9632
H -2.5414 -0.5505 -0.9853
H 1.4738 1.5078 -0.6824
H 1.2660 -0.1854 2.8726
C -0.6193 -1.4428 -1.5331
C -1.5903 -0.8552 -0.5690
H -0.7532 0.0915 -3.0171
C 0.3989 0.1775 0.8066
H -1.6993 -1.3456 -3.3688
C -1.0576 -0.0808 0.6003
H 0.2169 2.2941 0.2963
C 0.8653 0.5897 2.2242
H 0.9937 -0.6604 0.4451
C 0.9792 1.5134 0.2869
O 0.2287 -2.2344 -1.1724
N -1.6416 -1.4042 0.7877
H 0.0688 -1.4005 -3.5522
H 1.9998 2.5431 2.0285
H 0.0718 1.1221 2.7498
H -1.7031 0.7189 0.9492

Structure: CC(=O)[C@H]1N[C@H]1C1CCC1